Heats of reaction (computed, isolated molecules, 298.15 K, from a machine-learned potential, ±2 kJ/mol)

reaction,reaction enthalpy (kJ/mol),Gibbs energy of reaction (kJ/mol),log10 K
CN=CCC(=S)CF + water (O) ⇌ O=CCC(=S)CF + methylamine (CN),24.4,18.1,-3.2
propanal (CCC=O) + FCC=S ⇌ O=CCC(=S)CF + methane (C),-29.6,-19.0,3.3
O=CCC(=S)C(F)Cl + hydrogen chloride (Cl) ⇌ O=CCC(=S)CF + chlorine (ClCl),115.1,113.3,-19.9
O=CC(Cl)C(=S)CF + hydrogen chloride (Cl) ⇌ O=CCC(=S)CF + chlorine (ClCl),99.2,97.3,-17.0
OC(O)CC(=S)CF ⇌ O=CCC(=S)CF + water (O),35.0,-14.8,2.6
N#CC(O)CC(=S)CF ⇌ O=CCC(=S)CF + hydrogen cyanide (C#N),54.4,6.1,-1.1
COC(O)CC(=S)CF ⇌ O=CCC(=S)CF + methanol (CO),55.7,0.1,-0.0
OCCC(=S)CF ⇌ O=CCC(=S)CF + hydrogen ([H][H]),73.9,37.4,-6.5